# Conformers of C[Si](C)(C)[C@@H]1NC[C@H](Br)[C@@H]2CCC[C@@]12/C=N/O (computed, isolated molecules, atoms numbered as in the SMILES, hydrogens last, ±0.1 kcal/mol)

conformer,shape,relative energy (kcal/mol)
1,C1-Si2-C5-N6 54°; C13-C14-C15-N16 -6°; C15-N16-O17-H40 179°; Si2 on C5 equatorial; Br9 on C8 axial; C11 on C10 equatorial; C13 on C14 equatorial; C15 on C14 axial,0.00
2,C1-Si2-C5-N6 -178°; C13-C14-C15-N16 -7°; C15-N16-O17-H40 4°; Si2 on C5 equatorial; Br9 on C8 axial; C11 on C10 equatorial; C13 on C14 equatorial; C15 on C14 axial,3.25
3,C1-Si2-C5-N6 -60°; C13-C14-C15-N16 10°; C15-N16-O17-H40 179°,5.29